Conformers of O=C(O)n1cnc(S(=O)(=O)C/N=C/[C@H]2CCCCNCC2)n1, calculated (gas phase, atoms numbered as in the SMILES, hydrogens last, machine-learned potential, ±0.1 kcal/mol):

conformer	shape	ΔE (kcal/mol)
1	O1-C2-O3-H23 41°; O1-C2-N4-C5 -4°; N6-C7-S8-O9 172°; C7-S8-C11-N12 -43°; S8-C11-N12-C13 -86°; hydrogen bond O3-H···N19 1.52 Å	0.00
2	O1-C2-O3-H23 180°; O1-C2-N4-C5 1°; N6-C7-S8-O9 -50°; C7-S8-C11-N12 50°; S8-C11-N12-C13 101°; hydrogen bond O3-H···N22 2.01 Å	3.96
3	O1-C2-O3-H23 -179°; O1-C2-N4-C5 2°; N6-C7-S8-O9 148°; C7-S8-C11-N12 49°; S8-C11-N12-C13 106°; hydrogen bond O3-H···N22 2.03 Å	5.72
4	O1-C2-O3-H23 -1°; O1-C2-N4-C5 0°; N6-C7-S8-O9 53°; C7-S8-C11-N12 -55°; S8-C11-N12-C13 -94°	5.86
5	O1-C2-O3-H23 180°; O1-C2-N4-C5 0°; N6-C7-S8-O9 -168°; C7-S8-C11-N12 -56°; S8-C11-N12-C13 121°; hydrogen bond O3-H···N22 2.03 Å	6.46